**Effects of one substituent, calculated (isolated molecules, 298.15 K, machine-learned potential, ±0.5 kcal/mol)**

**Bond dissociation enthalpy**

substituent	molecule	product	bond dissociation enthalpy (kcal/mol)
2-thienyl	CC(=O)CCSCc1cccs1	CC(=O)CCS[CH]c1cccs1 + [H]	82.2
dihydroxyboryl	CC(=O)CCSCB(O)O	CC(=O)CCS[CH]B(O)O + [H]	88.7
mercapto	CC(=O)CCSCS	CC(=O)CCS[CH]S + [H]	90.2
H	CSCCC(C)=O	[CH2]SCCC(C)=O + [H]	93.3
propargyl	C#CCCSCCC(C)=O	C#CC[CH]SCCC(C)=O + [H]	93.4
hydroxymethyl	CC(=O)CCSCCO	CC(=O)CCS[CH]CO + [H]	93.9
aminomethyl	CC(=O)CCSCCN	CC(=O)CCS[CH]CN + [H]	94.4

substituent	molecule	product	bond dissociation enthalpy (kcal/mol)
amino	Nc1ccc(OO)cc1	Nc1c[c]c(OO)cc1 + [H]	114.2
H	OOc1ccccc1	OOc1[c]cccc1 + [H]	114.3
formyl	O=Cc1ccc(OO)cc1	O=Cc1c[c]c(OO)cc1 + [H]	114.4
benzyl	OOc1ccc(Cc2ccccc2)cc1	OOc1[c]cc(Cc2ccccc2)cc1 + [H]	114.5
cyclopropyl	OOc1ccc(C2CC2)cc1	OOc1[c]cc(C2CC2)cc1 + [H]	114.5
ethynyl	C#Cc1ccc(OO)cc1	C#Cc1c[c]c(OO)cc1 + [H]	114.5
hydroxymethyl	OCc1ccc(OO)cc1	OCc1c[c]c(OO)cc1 + [H]	114.6
fluoro	OOc1ccc(F)cc1	OOc1[c]cc(F)cc1 + [H]	114.6

**Deprotonation enthalpy**

substituent	molecule	product	deprotonation enthalpy (kcal/mol)
methylsulfonyl	CS(=O)(=O)NC(=O)Nc1ccco1	CS(=O)(=O)[N-]C(=O)Nc1ccco1	325.4
2-thienyl	O=C(Nc1ccco1)Nc1cccs1	O=C([N-]c1cccs1)Nc1ccco1	332.3
carboxy	O=C(O)NC(=O)Nc1ccco1	O=C(O)[N-]C(=O)Nc1ccco1	333.3
phenyl	O=C(Nc1ccccc1)Nc1ccco1	O=C([N-]c1ccccc1)Nc1ccco1	339.5
hydroxy	O=C(NO)Nc1ccco1	O=C([N-]O)Nc1ccco1	341.1
mercapto	O=C(NS)Nc1ccco1	O=C([N-]S)Nc1ccco1	342.2
propargyl	C#CCNC(=O)Nc1ccco1	C#CC[N-]C(=O)Nc1ccco1	346.1
cyclopropyl	O=C(Nc1ccco1)NC1CC1	O=C([N-]C1CC1)Nc1ccco1	350.5
H	NC(=O)Nc1ccco1	[NH-]C(=O)Nc1ccco1	352.2